Calculated reaction thermochemistry (isolated molecules, 298.15 K, from a machine-learned potential, ±0.7 kcal/mol)

reaction	type	heat of reaction (kcal/mol)
CS(=O)CO[SiH2]C(C)(C)C + C = CC + CC(C)[SiH2]OCS(C)=O	exchange of groups with methane	2.9
CS(=O)CO[SiH2]C(C)(C)C + ClCl = CS(=O)CO[SiH2]C(C)(C)CCl + Cl	chlorination of a saturated carbon	-30.0